# Conformers (calculated, isolated molecules, atoms numbered as in the SMILES, hydrogens last, machine-learned potential, ±0.004 eV)

## CO/C(CC(N)=O)=N\Cc1ccncc1

conformer	shape	ΔE (eV)
1	C1-O2-C3-C4 -8°; O2-C3-C4-C5 -79°; C3-C4-C5-N6 -52°; C4-C5-N6-H21 176°; C3-N8-C9-C10 86°	0.000
2	C1-O2-C3-C4 -1°; O2-C3-C4-C5 -87°; C3-C4-C5-N6 -63°; C4-C5-N6-H21 13°; C3-N8-C9-C10 174°	0.004
3	C1-O2-C3-C4 -2°; O2-C3-C4-C5 -86°; C3-C4-C5-N6 -60°; C4-C5-N6-H21 174°; C3-N8-C9-C10 -82°	0.038

## C[Si](C)(C)/C=C/OCC(F)F

conformer	shape	ΔE (eV)
1	C1-Si2-C5-C6 -55°; C5-C6-O7-C8 -1°; C6-O7-C8-C9 -179°; O7-C8-C9-F10 -174°	0.000
2	C1-Si2-C5-C6 -122°; C5-C6-O7-C8 171°; C6-O7-C8-C9 -86°; O7-C8-C9-F10 69°	0.018
3	C1-Si2-C5-C6 179°; C5-C6-O7-C8 1°; C6-O7-C8-C9 -82°; O7-C8-C9-F10 -69°	0.044
4	C1-Si2-C5-C6 -121°; C5-C6-O7-C8 175°; C6-O7-C8-C9 177°; O7-C8-C9-F10 -70°	0.049
5	C1-Si2-C5-C6 60°; C5-C6-O7-C8 0°; C6-O7-C8-C9 180°; O7-C8-C9-F10 60°	0.071